## Conformers, computed (isolated molecules, atoms numbered as in the SMILES, hydrogens last, ±0.1 kcal/mol)

### NS(=O)(=O)/C(CSc1nnsc1S)=N\OCO[C@H]1CNC[C@@H]1C=O

conformer: shape | energy above the lowest (kcal/mol)
1: H25-N1-S2-O3 -44°; N1-S2-C5-C6 128°; S2-C5-C6-S7 -99°; C5-C6-S7-C8 69°; C6-S7-C8-N9 -89° | 0.00
2: H25-N1-S2-O3 -23°; N1-S2-C5-C6 128°; S2-C5-C6-S7 78°; C5-C6-S7-C8 66°; C6-S7-C8-N9 -94° | 6.44
3: H25-N1-S2-O3 -19°; N1-S2-C5-C6 124°; S2-C5-C6-S7 -78°; C5-C6-S7-C8 -76°; C6-S7-C8-N9 -56° | 7.19
4: H25-N1-S2-O3 -113°; N1-S2-C5-C6 -124°; S2-C5-C6-S7 -72°; C5-C6-S7-C8 -71°; C6-S7-C8-N9 -61° | 7.34
5: H25-N1-S2-O3 -1°; N1-S2-C5-C6 -129°; S2-C5-C6-S7 -79°; C5-C6-S7-C8 -69°; C6-S7-C8-N9 -69° | 9.36

### NS(=O)(=O)[C@H](Cc1ccccc1)[C@H]1O[C@H]2C[C@H](CO)CC[C@]21Br

1: H24-N1-S2-O3 13°; N1-S2-C5-C6 79°; S2-C5-C6-C7 -62°; C5-C6-C7-C8 -79°; S2-C5-C13-O14 180° | 0.00
2: H24-N1-S2-O3 -116°; N1-S2-C5-C6 -173°; S2-C5-C6-C7 142°; C5-C6-C7-C8 108°; S2-C5-C13-O14 171° | 0.26
3: H24-N1-S2-O3 -115°; N1-S2-C5-C6 -173°; S2-C5-C6-C7 149°; C5-C6-C7-C8 -67°; S2-C5-C13-O14 170° | 0.31
4: H24-N1-S2-O3 16°; N1-S2-C5-C6 -162°; S2-C5-C6-C7 -63°; C5-C6-C7-C8 96°; S2-C5-C13-O14 171° | 2.08
5: H24-N1-S2-O3 -3°; N1-S2-C5-C6 -61°; S2-C5-C6-C7 151°; C5-C6-C7-C8 -70°; S2-C5-C13-O14 179° | 2.29

### NS(=O)(=O)[C@H](Cc1ccccc1)[C@H]1O[C@H]2C[C@H](CO)CC[C@@]21Br

1: H24-N1-S2-O3 155°; N1-S2-C5-C6 75°; S2-C5-C6-C7 -61°; C5-C6-C7-C8 -77°; S2-C5-C13-O14 176° | 0.00
2: H24-N1-S2-O3 113°; N1-S2-C5-C6 -81°; S2-C5-C6-C7 63°; C5-C6-C7-C8 73°; S2-C5-C13-O14 174° | 0.30
3: H24-N1-S2-O3 -18°; N1-S2-C5-C6 -82°; S2-C5-C6-C7 64°; C5-C6-C7-C8 73°; S2-C5-C13-O14 175° | 0.39
4: H24-N1-S2-O3 -104°; N1-S2-C5-C6 75°; S2-C5-C6-C7 -61°; C5-C6-C7-C8 -77°; S2-C5-C13-O14 176° | 0.61
5: H24-N1-S2-O3 11°; N1-S2-C5-C6 -69°; S2-C5-C6-C7 152°; C5-C6-C7-C8 -72°; S2-C5-C13-O14 172°; O14 on C15 equatorial; C18 on C17 axial; Br23 on C22 axial; C13 on C22 equatorial | 1.23

### NS(=O)(=O)[C@H](Cc1nnon1)N1CC[C@H](C(F)(F)F)OC1

1: H22-N1-S2-O3 2°; N1-S2-C5-C6 -66°; S2-C5-C6-C7 179°; C5-C6-C7-N8 -50°; S2-C5-N12-C13 -81°; C5 on N12 equatorial; C16 on C15 equatorial | 0.00
2: H22-N1-S2-O3 -152°; N1-S2-C5-C6 56°; S2-C5-C6-C7 66°; C5-C6-C7-N8 50°; S2-C5-N12-C13 -77°; hydrogen bond N1-H···O20 2.18 Å | 1.37
3: H22-N1-S2-O3 -18°; N1-S2-C5-C6 78°; S2-C5-C6-C7 168°; C5-C6-C7-N8 -54°; S2-C5-N12-C13 101°; C5 on N12 equatorial; C16 on C15 equatorial | 3.28
4: H22-N1-S2-O3 134°; N1-S2-C5-C6 -66°; S2-C5-C6-C7 178°; C5-C6-C7-N8 -56°; S2-C5-N12-C13 -81° | 3.48
5: H22-N1-S2-O3 2°; N1-S2-C5-C6 -177°; S2-C5-C6-C7 -178°; C5-C6-C7-N8 -57°; S2-C5-N12-C13 61° | 4.76

### NS(=O)(=O)[C@H](Cc1nnon1)N1CC[C@@H](C(F)(F)F)OC1

1: H22-N1-S2-O3 -114°; N1-S2-C5-C6 44°; S2-C5-C6-C7 52°; C5-C6-C7-N8 -95°; S2-C5-N12-C13 57°; C5 on N12 equatorial; C16 on C15 equatorial | 0.00
2: H22-N1-S2-O3 7°; N1-S2-C5-C6 -66°; S2-C5-C6-C7 180°; C5-C6-C7-N8 -50°; S2-C5-N12-C13 -80°; C5 on N12 equatorial; C16 on C15 axial | 1.16
3: H22-N1-S2-O3 -147°; N1-S2-C5-C6 -53°; S2-C5-C6-C7 -38°; C5-C6-C7-N8 -87°; S2-C5-N12-C13 64°; C5 on N12 equatorial; C16 on C15 equatorial | 1.19
4: H22-N1-S2-O3 129°; N1-S2-C5-C6 -69°; S2-C5-C6-C7 72°; C5-C6-C7-N8 59°; S2-C5-N12-C13 -78°; C5 on N12 equatorial; C16 on C15 axial | 2.11
5: H22-N1-S2-O3 -150°; N1-S2-C5-C6 86°; S2-C5-C6-C7 170°; C5-C6-C7-N8 -57°; S2-C5-N12-C13 84° | 2.64

### NS(=O)(=O)C(F)(F)Nc1nncnc1S

1: H16-N1-S2-O3 58°; N1-S2-C5-F6 -29°; S2-C5-N8-C9 -57°; C5-N8-C9-N10 -6°; N13-C14-S15-H20 8°; hydrogen bond N1-H···N10 2.12 Å | 0.00
2: H16-N1-S2-O3 38°; N1-S2-C5-F6 172°; S2-C5-N8-C9 96°; C5-N8-C9-N10 -93°; N13-C14-S15-H20 -175°; hydrogen bond N1-H···N10 2.21 Å | 2.13
3: H16-N1-S2-O3 -123°; N1-S2-C5-F6 172°; S2-C5-N8-C9 50°; C5-N8-C9-N10 -101°; N13-C14-S15-H20 -3° | 3.08
4: H16-N1-S2-O3 45°; N1-S2-C5-F6 -43°; S2-C5-N8-C9 180°; C5-N8-C9-N10 7°; N13-C14-S15-H20 -7°; hydrogen bond N8-H···O3 2.20 Å | 3.11